Calculated effects of one substituent (gas phase, 298.15 K, ±2 kJ/mol)

Bond dissociation enthalpy

| substituent | molecule | product | bond dissociation enthalpy (kJ/mol) |
| --- | --- | --- | --- |
| cyclopropyl | O=[N+]([O-])CNc1cccc(C2CC2)c1 | O=[N+]([O-])[CH]Nc1cccc(C2CC2)c1 + [H] | 342.1 |
| amino | Nc1cccc(NC[N+](=O)[O-])c1 | Nc1cccc(N[CH][N+](=O)[O-])c1 + [H] | 345.5 |
| benzyl | O=[N+]([O-])CNc1cccc(Cc2ccccc2)c1 | O=[N+]([O-])[CH]Nc1cccc(Cc2ccccc2)c1 + [H] | 346.0 |
| tert-butyl | CC(C)(C)c1cccc(NC[N+](=O)[O-])c1 | CC(C)(C)c1cccc(N[CH][N+](=O)[O-])c1 + [H] | 346.0 |
| H | O=[N+]([O-])CNc1ccccc1 | O=[N+]([O-])[CH]Nc1ccccc1 + [H] | 346.1 |
| methoxy | COc1cccc(NC[N+](=O)[O-])c1 | COc1cccc(N[CH][N+](=O)[O-])c1 + [H] | 346.4 |
| hydroxy | O=[N+]([O-])CNc1cccc(O)c1 | O=[N+]([O-])[CH]Nc1cccc(O)c1 + [H] | 347.2 |
| mercapto | O=[N+]([O-])CNc1cccc(S)c1 | O=[N+]([O-])[CH]Nc1cccc(S)c1 + [H] | 347.8 |
| methylthio | CSc1cccc(NC[N+](=O)[O-])c1 | CSc1cccc(N[CH][N+](=O)[O-])c1 + [H] | 347.9 |
| ethynyl | C#Cc1cccc(NC[N+](=O)[O-])c1 | C#Cc1cccc(N[CH][N+](=O)[O-])c1 + [H] | 347.9 |
| acetyl | CC(=O)c1cccc(NC[N+](=O)[O-])c1 | CC(=O)c1cccc(N[CH][N+](=O)[O-])c1 + [H] | 348.5 |
| methoxycarbonyl | COC(=O)c1cccc(NC[N+](=O)[O-])c1 | COC(=O)c1cccc(N[CH][N+](=O)[O-])c1 + [H] | 348.7 |
| fluoro | O=[N+]([O-])CNc1cccc(F)c1 | O=[N+]([O-])[CH]Nc1cccc(F)c1 + [H] | 349.0 |
| carboxy | O=C(O)c1cccc(NC[N+](=O)[O-])c1 | O=C(O)c1cccc(N[CH][N+](=O)[O-])c1 + [H] | 349.0 |
| acetoxy | CC(=O)Oc1cccc(NC[N+](=O)[O-])c1 | CC(=O)Oc1cccc(N[CH][N+](=O)[O-])c1 + [H] | 349.2 |
| chloro | O=[N+]([O-])CNc1cccc(Cl)c1 | O=[N+]([O-])[CH]Nc1cccc(Cl)c1 + [H] | 349.3 |
| formyl | O=Cc1cccc(NC[N+](=O)[O-])c1 | O=Cc1cccc(N[CH][N+](=O)[O-])c1 + [H] | 349.6 |
| carbamoyl | NC(=O)c1cccc(NC[N+](=O)[O-])c1 | NC(=O)c1cccc(N[CH][N+](=O)[O-])c1 + [H] | 349.8 |
| cyano | N#Cc1cccc(NC[N+](=O)[O-])c1 | N#Cc1cccc(N[CH][N+](=O)[O-])c1 + [H] | 352.8 |
| methylsulfonyl | CS(=O)(=O)c1cccc(NC[N+](=O)[O-])c1 | CS(=O)(=O)c1cccc(N[CH][N+](=O)[O-])c1 + [H] | 353.5 |

Deprotonation enthalpy

| substituent | molecule | product | deprotonation enthalpy (kJ/mol) |
| --- | --- | --- | --- |
| trifluoromethyl | CC(=O)CC(=O)CC(O)C(F)(F)F | CC(=O)[CH-]C(=O)CC(O)C(F)(F)F | 1371.0 |
| 2-thienyl | CC(=O)CC(=O)CC(O)c1cccs1 | CC(=O)[CH-]C(=O)CC(O)c1cccs1 | 1374.8 |
| fluoromethyl | CC(=O)CC(=O)CC(O)CF | CC(=O)[CH-]C(=O)CC(O)CF | 1376.4 |
| 4-fluorophenyl | CC(=O)CC(=O)CC(O)c1ccc(F)cc1 | CC(=O)[CH-]C(=O)CC(O)c1ccc(F)cc1 | 1379.3 |
| phenyl | CC(=O)CC(=O)CC(O)c1ccccc1 | CC(=O)[CH-]C(=O)CC(O)c1ccccc1 | 1385.5 |
| H | CC(=O)CC(=O)CCO | CC(=O)[CH-]C(=O)CCO | 1395.9 |

Proton affinity

| substituent | molecule | product | proton affinity (kJ/mol) |
| --- | --- | --- | --- |
| carboxy | NCN1CCOC(C(=O)O)C1 | NC[NH+]1CCOC(C(=O)O)C1 | 941.1 |
| chloro | NCN1CCOC(Cl)C1 | NC[NH+]1CCOC(Cl)C1 | 951.5 |
| carbamoyl | NCN1CCOC(C(N)=O)C1 | NC[NH+]1CCOC(C(N)=O)C1 | 953.5 |
| bromo | NCN1CCOC(Br)C1 | NC[NH+]1CCOC(Br)C1 | 953.8 |
| mercapto | NCN1CCOC(S)C1 | NC[NH+]1CCOC(S)C1 | 954.5 |
| vinyl | C=CC1CN(CN)CCO1 | C=CC1C[NH+](CN)CCO1 | 962.5 |
| acetoxy | CC(=O)OC1CN(CN)CCO1 | CC(=O)OC1C[NH+](CN)CCO1 | 965.6 |
| methylsulfonyl | CS(=O)(=O)C1CN(CN)CCO1 | CS(=O)(=O)C1C[NH+](CN)CCO1 | 966.6 |
| phenyl | NCN1CCOC(c2ccccc2)C1 | NC[NH+]1CCOC(c2ccccc2)C1 | 967.0 |
| hydroxymethyl | NCN1CCOC(CO)C1 | NC[NH+]1CCOC(CO)C1 | 967.0 |
| ethynyl | C#CC1CN(CN)CCO1 | C#CC1C[NH+](CN)CCO1 | 967.1 |
| ethyl | CCC1CN(CN)CCO1 | CCC1C[NH+](CN)CCO1 | 968.2 |
| tert-butyl | CC(C)(C)C1CN(CN)CCO1 | CC(C)(C)C1C[NH+](CN)CCO1 | 968.6 |
| isopropyl | CC(C)C1CN(CN)CCO1 | CC(C)C1C[NH+](CN)CCO1 | 970.3 |
| methylthio | CSC1CN(CN)CCO1 | CSC1C[NH+](CN)CCO1 | 970.8 |
| acetyl | CC(=O)C1CN(CN)CCO1 | CC(=O)C1C[NH+](CN)CCO1 | 975.7 |
| dimethylamino | CN(C)C1CN(CN)CCO1 | CN(C)C1C[NH+](CN)CCO1 | 980.3 |
| methoxy | COC1CN(CN)CCO1 | COC1C[NH+](CN)CCO1 | 981.8 |
| aminomethyl | NCC1CN(CN)CCO1 | NCC1C[NH+](CN)CCO1 | 990.1 |
| acetamido | CC(=O)NC1CN(CN)CCO1 | CC(=O)NC1C[NH+](CN)CCO1 | 998.2 |